Calculated electron affinities of radicals (isolated molecules, 298.15 K, from a machine-learned potential, ±0.4 kcal/mol)

| radical | anion | electron affinity (kcal/mol) |
| --- | --- | --- |
| NCCOC[O] | NCCOC[O-] | 58.0 |
| [NH]CCOC[N+](=O)[O-] | [NH-]CCOC[N+](=O)[O-] | 35.9 |
| NCO[CH]C=O | NCO[CH-]C=O | 40.1 |